# Isomers, calculated (gas phase, 298.15 K)

## C7H14NP (±0.4 kcal/mol)

| isomer | ΔH relative to the lowest isomer listed (kcal/mol) |
| --- | --- |
| CN(C)C1=C[C@@H]1P(C)C | 58.1 |
| CP(C)C1=C[C@@H](CN)C1 | 29.1 |
| CP(C)[C@@H]1CCC=C1N | 0.0 |

## C11H21N3O (±0.2 kcal/mol)

| isomer | ΔH relative to the lowest isomer listed (kcal/mol) |
| --- | --- |
| CC(=O)N[C@@]1(C)C[C@@H]2N[C@@H](N(C)C)C[C@H]21 | 25.5 |
| CC(=O)N[C@@]1(C)C[C@@H]2N[C@H](N(C)C)C[C@@H]21 | 1.3 |
| CC(=O)N[C@@]1(C)C[C@@H]2N[C@@H](N(C)C)C[C@@H]21 | 0.0 |

## C11H16N4OS (±0.7 kcal/mol)

| isomer | ΔH relative to the lowest isomer listed (kcal/mol) |
| --- | --- |
| C#CC[C@@H](NC)Oc1nc(CC)nnc1SC | 53.5 |
| c1cc(N[C@@H]2CO[C@H]3CCNCS[C@H]32)cnn1 | 32.3 |
| CC[C@@H](CNCN)Oc1ccnc2scnc12 | 0.0 |
| CN[C@@]1(Cc2cccnn2)C[C@@H](C(N)=O)CS1 | 0.0 |

## C8H5N5S (±0.2 kcal/mol)

| isomer | ΔH relative to the lowest isomer listed (kcal/mol) |
| --- | --- |
| N#Cc1nc(/N=C\c2cc[nH]c2)ns1 | 4.0 |
| N#Cc1nc(/N=C/c2cc[nH]c2)ns1 | 0.0 |

## C9H16N2O (±0.2 kcal/mol)

| isomer | ΔH relative to the lowest isomer listed (kcal/mol) |
| --- | --- |
| CN(C)[C@@H]1NC(=O)[C@@H]1C1CCC1 | 2.1 |
| CN(C)[C@@H]1NC(=O)[C@H]1C1CCC1 | 0.0 |

## C7H12ClN3O2S (±0.6 kcal/mol)

| isomer | ΔH relative to the lowest isomer listed (kcal/mol) |
| --- | --- |
| O=C[C@@]1(NC/C=N/O)CN[C@@H](Cl)SC1 | 32.4 |
| C[C@@]1(C(N)=O)CCN(/C(Cl)=N/O)CS1 | 0.0 |

## C12H17N3O (±0.7 kcal/mol)

| isomer | ΔH relative to the lowest isomer listed (kcal/mol) |
| --- | --- |
| Cc1ccc(/N=N/[C@H]2C[C@@H](CCO)C2)cn1 | 70.2 |
| c1ccc(/N=N/[C@@H]2NCCCCCO2)cc1 | 62.6 |
| C(/COC1CCCCC1)=N\c1cnccn1 | 44.0 |
| CO[C@@H]1C[C@@H](C)N(/C=N/c2cccnc2)C1 | 41.2 |
| CC(=O)NN1CCN(c2ccccc2)CC1 | 39.8 |
| CN[C@@H]1CC[C@@H](NC(=O)c2ccccc2)N1 | 15.2 |
| CC(C)c1cnc2[nH]c(CCCO)cc2n1 | 15.1 |
| CC1CCN(C(=O)Nc2ccccn2)CC1 | 0.0 |

## C8H15NO5 (±0.2 kcal/mol)

| isomer | ΔH relative to the lowest isomer listed (kcal/mol) |
| --- | --- |
| CC(=O)N[C@@H]1[C@H](O)CC[C@H](O)O[C@@H]1O | 0.9 |
| CC(=O)N[C@@H]1[C@@H](O)CC[C@H](O)O[C@@H]1O | 0.2 |
| CC(=O)N[C@@H]1[C@@H](O)CC[C@@H](O)O[C@@H]1O | 0.2 |
| CC(=O)N[C@H]1[C@H](O)CC[C@@H](O)O[C@@H]1O | 0.0 |